# Isomers (computed, gas phase, 298.15 K)

## C11H7N3O (±3 kJ/mol)

isomer                         relative enthalpy (kJ/mol)
N#Cc1ccc2ccc(C(N)=O)nc2c1      0
N#Cc1ccc2ccc(C(N)=O)cc2n1      26
N#Cc1ccc(-c2cc(C=O)[nH]n2)cc1  143
N#Cc1ccnc(Oc2ccccc2)n1         145
N#Cc1nccc(Oc2ccccc2)n1         146
N#Cc1ccc(-c2cc(C=O)n[nH]2)cc1  151

## C15H24O2S (±1.2 kJ/mol)

isomer                                          relative enthalpy (kJ/mol)
C#C[C@@H]1CCC[C@@H]2SCCC[C@@H](OC)[C@]2(O)CC1   0
C#C[C@@H]1CCC[C@@H]2SCCC[C@@H](OC)[C@@]2(O)CC1  7
C#C[C@@H]1CCC[C@H]2SCCC[C@@H](OC)[C@@]2(O)CC1   10
C#C[C@@H]1CCC[C@@H]2SCCC[C@H](OC)[C@@]2(O)CC1   26

## C17H19NO4S2 (±1.4 kJ/mol)

isomer                                                relative enthalpy (kJ/mol)
N[C@H]1CC[C@H](S(=O)(=O)c2cc(C(=O)Oc3ccccc3)cs2)CC1   0
N[C@H]1CC[C@@H](S(=O)(=O)c2cc(C(=O)Oc3ccccc3)cs2)CC1  6

## C15H27ClNOP (±1.2 kJ/mol)

isomer                                      relative enthalpy (kJ/mol)
CP(C)[C@@]1(C(=O)NC2CCCCC2)CCC[C@H](Cl)C1   0
CP(C)[C@@]1(C(=O)NC2CCCCC2)CCC[C@@H](Cl)C1  15

## C3H3NO3S (±1.5 kJ/mol)

isomer                 relative enthalpy (kJ/mol)
NC(=O)C(=O)C(=O)S      0
O=C=C(S)C[N+](=O)[O-]  348

## C11H19NS (±1 kJ/mol)

isomer                             relative enthalpy (kJ/mol)
C1CC[C@@]23SCCC[C@@H]2NC[C@H]3C1   0
C1CC[C@@]23SCCC[C@@H]2NC[C@@H]3C1  3
C1CC[C@@]23SCCC[C@H]2NC[C@H]3C1    4
C1CC[C@@]23SCCC[C@H]2NC[C@@H]3C1   85